# Reaction enthalpies from bond strengths, calculated (isolated molecules, 298.15 K, bond dissociation enthalpies in kJ/mol, ±2 kJ/mol)

CCC(C)Cl + hydrogen bromide, Br → CC(Cl)Br + ethane, CC; broken C-C in CCC(C)Cl 367.5, Br-H in hydrogen bromide, Br 364.7; formed C-Br in CC(Cl)Br 272.5, C-H in ethane, CC 422.8; ΔH 732.2 - 695.3 = 36.9 kJ/mol

CC(=O)NCOC(=O)c1cccc(C(C)C)c1 + chloromethane, CCl → methane, C + CC(=O)NCOC(=O)c1cccc(C(C)CCl)c1; broken H-C in CC(=O)NCOC(=O)c1cccc(C(C)C)c1 425.2, C-Cl in chloromethane, CCl 349.7; formed H-C in methane, C 438.0, C-Cl in CC(=O)NCOC(=O)c1cccc(C(C)CCl)c1 354.9; ΔH 774.9 - 792.9 = -18.0 kJ/mol

C#CCC=CCC(N)=O + bromine, BrBr → NC(=O)CC=CBr + C#CCBr; broken C-C in C#CCC=CCC(N)=O 379.0, Br-Br in bromine, BrBr 192.5; formed C-Br in NC(=O)CC=CBr 341.3, C-Br in C#CCBr 236.6; ΔH 571.5 - 577.9 = -6.4 kJ/mol

CC(C)(C)CCc1cccc([N+](=O)[O-])c1 + hydrogen, [H][H] → O=[NH+][O-] + CC(C)(C)CCc1ccccc1; broken N-C in CC(C)(C)CCc1cccc([N+](=O)[O-])c1 309.3, H-H in hydrogen, [H][H] 435.4; formed N-H in O=[NH+][O-] 294.5, C-H in CC(C)(C)CCc1ccccc1 470.3; ΔH 744.7 - 764.8 = -20.1 kJ/mol